**Weakest bonds of unstable molecules (calculated, gas phase, 298.15 K, machine-learned potential, ±2 kJ/mol)**

| molecule | weakest bond | bond dissociation enthalpy (kJ/mol) |
| --- | --- | --- |
| COC=COO | O-O | 53.3 |
| O=CCNC(=O)CN[N+](=O)[O-] | N-N | 204.1 |
| CN(C[Si](C)(C)C)[N+](=O)[O-] | N-N | 185.7 |